Bond strengths, calculated (gas phase, 298.15 K, ±1.9 kJ/mol):

CNC(=O)CCO

bond: radicals formed | bond dissociation enthalpy (kJ/mol)
C-C: [CH2]C(=O)NC + [CH2]O | 361.0
C-C: CN[C]=O + [CH2]CO | 380.3
C-H: CNC(=O)C[CH]O + [H] | 392.9
C-H: [CH2]NC(=O)CCO + [H] | 393.5
C-N: [CH3] + [NH]C(=O)CCO | 401.7
C-H: CNC(=O)[CH]CO + [H] | 402.4
C-O: [CH2]CC(=O)NC + [OH] | 406.2
C-N: C[NH] + O=[C]CCO | 411.2
O-H: CNC(=O)CC[O] + [H] | 448.9
N-H: C[N]C(=O)CCO + [H] | 451.2

CNC(=O)CCOC

C-O: CNC(=O)CC[O] + [CH3] | 354.2
C-C: [CH2]C(=O)NC + [CH2]OC | 355.2
C-O: [CH2]CC(=O)NC + C[O] | 365.5
C-C: CN[C]=O + [CH2]COC | 376.2
C-H: [CH2]NC(=O)CCOC + [H] | 389.8
C-H: CNC(=O)C[CH]OC + [H] | 399.2
C-N: [CH3] + COCCC([NH])=O | 401.6
C-H: [CH2]OCCC(=O)NC + [H] | 406.0
C-H: CNC(=O)[CH]COC + [H] | 406.3
C-N: C[NH] + COCC[C]=O | 411.7
N-H: C[N]C(=O)CCOC + [H] | 455.2

CNC(=O)CN

C-C: CN[C]=O + [CH2]N | 344.7
C-H: CNC(=O)[CH]N + [H] | 348.9
C-N: [CH2]C(=O)NC + [NH2] | 352.4
C-H: [CH2]NC(=O)CN + [H] | 389.6
C-N: [CH3] + [NH]C(=O)CN | 402.2
C-N: C[NH] + NC[C]=O | 407.5
N-H: CNC(=O)C[NH] + [H] | 416.5
N-H: C[N]C(=O)CN + [H] | 453.5

CNC(=O)COC

C-O: [CH2]C(=O)NC + C[O] | 347.5
C-O: CNC(=O)C[O] + [CH3] | 349.1
C-C: CN[C]=O + [CH2]OC | 357.0
C-H: CNC(=O)[CH]OC + [H] | 374.9
C-H: [CH2]NC(=O)COC + [H] | 390.9
C-H: [CH2]OCC(=O)NC + [H] | 405.9
C-N: [CH3] + COCC([NH])=O | 410.8
C-N: C[NH] + COC[C]=O | 414.1
N-H: C[N]C(=O)COC + [H] | 461.7

CNC(=O)COC(C)=O

C-O: [CH2]C(=O)NC + CC([O])=O | 353.4
C-C: CN[C]=O + [CH2]OC(C)=O | 361.3
C-H: CNC(=O)[CH]OC(C)=O + [H] | 389.6
C-H: [CH2]NC(=O)COC(C)=O + [H] | 391.7
C-C: CNC(=O)CO[C]=O + [CH3] | 395.9
C-N: [CH3] + CC(=O)OCC([NH])=O | 401.9
C-O: CNC(=O)C[O] + C[C]=O | 409.2
C-N: C[NH] + CC(=O)OC[C]=O | 409.9
C-H: [CH2]C(=O)OCC(=O)NC + [H] | 412.7
N-H: C[N]C(=O)COC(C)=O + [H] | 450.2

CNC(=O)COC(F)(F)F

C-C: CN[C]=O + [CH2]OC(F)(F)F | 366.9
C-H: [CH2]NC(=O)COC(F)(F)F + [H] | 393.6
C-O: [CH2]C(=O)NC + [O]C(F)(F)F | 395.1
C-H: CNC(=O)[CH]OC(F)(F)F + [H] | 395.9
C-N: [CH3] + [NH]C(=O)COC(F)(F)F | 413.4
C-N: C[NH] + O=[C]COC(F)(F)F | 421.0
C-O: CNC(=O)C[O] + F[C](F)F | 430.2
N-H: C[N]C(=O)COC(F)(F)F + [H] | 463.9
C-F: CNC(=O)CO[C](F)F + [F] | 536.1